Conformers (computed, gas phase, atoms numbered as in the SMILES, hydrogens last, ±0.4 kJ/mol)

**CNc1cc2c(c(Nc3ccccc3[N+](=O)[O-])c1)CCC2**

conformer,shape,ΔE (kJ/mol)
1,C1-N2-C3-C4 165°; C6-C7-N8-C9 -61°; C7-N8-C9-C10 -7°; C13-C14-N15-O16 11°; hydrogen bond N8-H···O17 1.87 Å,0.00
2,C1-N2-C3-C4 -164°; C6-C7-N8-C9 -57°; C7-N8-C9-C10 -10°; C13-C14-N15-O16 -169°; hydrogen bond N8-H···O16 1.87 Å,0.08
3,C1-N2-C3-C4 -165°; C6-C7-N8-C9 65°; C7-N8-C9-C10 3°; C13-C14-N15-O16 171°; hydrogen bond N8-H···O16 1.87 Å,1.52
4,C1-N2-C3-C4 18°; C6-C7-N8-C9 -145°; C7-N8-C9-C10 14°; C13-C14-N15-O16 -14°; hydrogen bond N8-H···O17 1.85 Å,3.13

**CNc1cc2cc(F)ccc2cc1Cl**

conformer,shape,ΔE (kJ/mol)
1,C1-N2-C3-C4 -13°,0.00
2,C1-N2-C3-C4 112°,23.44